**Reaction thermochemistry (computed, gas phase, 298.15 K, ±0.9 kcal/mol)**

reaction: type | heat of reaction (kcal/mol)
- CC(=O)NCC#CCCc1ccccc1 + ClCl (chlorine) = CC(=O)NCC#CCCc1ccc(Cl)cc1 + Cl (hydrogen chloride): chlorination of the aromatic ring | -27.5
- CC(=O)NCC#CCCc1ccccc1 + ClCl (chlorine) = CC(=O)NCC#CC(Cl)Cc1ccccc1 + Cl (hydrogen chloride): chlorination of a saturated carbon | -27.6